Computed conformers (gas phase, atoms numbered as in the SMILES, hydrogens last, machine-learned potential, ±0.4 kJ/mol)

**CO/C=C\C=C/Cc1ccccc1**

| conformer | shape | relative energy (kJ/mol) |
| --- | --- | --- |
| 1 | C1-O2-C3-C4 178°; C3-C4-C5-C6 178°; C5-C6-C7-C8 -108°; C6-C7-C8-C9 -126° | 0.0 |
| 2 | C1-O2-C3-C4 179°; C3-C4-C5-C6 -179°; C5-C6-C7-C8 -111°; C6-C7-C8-C9 -122° | 0.1 |
| 3 | C1-O2-C3-C4 -175°; C3-C4-C5-C6 -178°; C5-C6-C7-C8 -76°; C6-C7-C8-C9 -24° | 4.8 |
| 4 | C1-O2-C3-C4 171°; C3-C4-C5-C6 177°; C5-C6-C7-C8 72°; C6-C7-C8-C9 -136° | 5.3 |

**CO/C=C\C=C\Cc1ccccc1**

| conformer | shape | relative energy (kJ/mol) |
| --- | --- | --- |
| 1 | C1-O2-C3-C4 -175°; C3-C4-C5-C6 -178°; C5-C6-C7-C8 -116°; C6-C7-C8-C9 -116° | 0.0 |
| 2 | C1-O2-C3-C4 171°; C3-C4-C5-C6 179°; C5-C6-C7-C8 -119°; C6-C7-C8-C9 -114° | 0.0 |
| 3 | C1-O2-C3-C4 -167°; C3-C4-C5-C6 -180°; C5-C6-C7-C8 -2°; C6-C7-C8-C9 -89° | 0.8 |
| 4 | C1-O2-C3-C4 0°; C3-C4-C5-C6 -179°; C5-C6-C7-C8 0°; C6-C7-C8-C9 88° | 8.7 |
| 5 | C1-O2-C3-C4 -1°; C3-C4-C5-C6 -179°; C5-C6-C7-C8 -118°; C6-C7-C8-C9 -118° | 11.9 |

**CO/C=C/C=C/N**

| conformer | shape | relative energy (kJ/mol) |
| --- | --- | --- |
| 1 | C1-O2-C3-C4 0°; C3-C4-C5-C6 -180°; C5-C6-N7-H15 19° | 0.0 |
| 2 | C1-O2-C3-C4 -163°; C3-C4-C5-C6 180°; C5-C6-N7-H15 147° | 7.6 |
| 3 | C1-O2-C3-C4 0°; C3-C4-C5-C6 -40°; C5-C6-N7-H15 144° | 8.9 |
| 4 | C1-O2-C3-C4 -157°; C3-C4-C5-C6 38°; C5-C6-N7-H15 -143° | 16.0 |
| 5 | C1-O2-C3-C4 155°; C3-C4-C5-C6 -41°; C5-C6-N7-H15 -154° | 18.5 |

**CO/C=C/C=C\N**

| conformer | shape | relative energy (kJ/mol) |
| --- | --- | --- |
| 1 | C1-O2-C3-C4 0°; C3-C4-C5-C6 -176°; C5-C6-N7-H15 26° | 0.0 |
| 2 | C1-O2-C3-C4 0°; C3-C4-C5-C6 -36°; C5-C6-N7-H15 -22° | 4.7 |
| 3 | C1-O2-C3-C4 -167°; C3-C4-C5-C6 179°; C5-C6-N7-H15 -23° | 7.5 |
| 4 | C1-O2-C3-C4 0°; C3-C4-C5-C6 -56°; C5-C6-N7-H15 18° | 11.1 |
| 5 | C1-O2-C3-C4 158°; C3-C4-C5-C6 -33°; C5-C6-N7-H15 -150° | 12.5 |

**CO/C=C\C=C\N**

| conformer | shape | relative energy (kJ/mol) |
| --- | --- | --- |
| 1 | C1-O2-C3-C4 -165°; C3-C4-C5-C6 -180°; C5-C6-N7-H15 -19° | 0.0 |
| 2 | C1-O2-C3-C4 -175°; C3-C4-C5-C6 -1°; C5-C6-N7-H15 18° | 6.3 |
| 3 | C1-O2-C3-C4 -1°; C3-C4-C5-C6 180°; C5-C6-N7-H15 -20° | 12.9 |

**CO/C=C/C=C/N(C)C**

| conformer | shape | relative energy (kJ/mol) |
| --- | --- | --- |
| 1 | C1-O2-C3-C4 0°; C3-C4-C5-C6 -179°; C5-C6-N7-C8 8° | 0.0 |
| 2 | C1-O2-C3-C4 -158°; C3-C4-C5-C6 -179°; C5-C6-N7-C8 145° | 7.6 |
| 3 | C1-O2-C3-C4 -1°; C3-C4-C5-C6 -45°; C5-C6-N7-C8 -147° | 11.8 |
| 4 | C1-O2-C3-C4 -156°; C3-C4-C5-C6 37°; C5-C6-N7-C8 -7° | 15.8 |
| 5 | C1-O2-C3-C4 155°; C3-C4-C5-C6 -42°; C5-C6-N7-C8 -10° | 19.5 |